Computed deprotonation enthalpies (isolated molecules, 298.15 K, from a machine-learned potential, ±0.03 eV)

CN(C)c1nc2ccc(S(C)(=O)=O)cc2[nH]1:

ion formed: atom | deprotonation enthalpy (eV)
CN(C)c1nc2ccc(S(C)(=O)=O)cc2[n-]1: N | 14.212
[CH2-]S(=O)(=O)c1ccc2nc(N(C)C)[nH]c2c1: C | 15.920

CN(C)c1nc2ccc(S)cc2[nH]1:

CN(C)c1nc2ccc(S)cc2[n-]1: N | 14.514
CN(C)c1nc2ccc([S-])cc2[nH]1: S | 14.833

CN(C)c1nc2ccc([N+](=O)[O-])cc2[nH]1:

CN(C)c1nc2ccc([N+](=O)[O-])cc2[n-]1: N | 14.148

COC(=O)c1ccc2nc(Br)[nH]c2c1:

COC(=O)c1ccc2nc(Br)[n-]c2c1: N | 14.099

COC(=O)c1ccc2nc(C#N)[nH]c2c1:

COC(=O)c1ccc2nc(C#N)[n-]c2c1: N | 13.809

COC(=O)c1ccc2nc(C(=O)OC)[nH]c2c1:

COC(=O)c1ccc2nc(C(=O)OC)[n-]c2c1: N | 14.355

COC(=O)c1ccc2nc(C(C)(C)C)[nH]c2c1:

COC(=O)c1ccc2nc(C(C)(C)C)[n-]c2c1: N | 14.466

COC(=O)c1ccc2nc(C(C)=O)[nH]c2c1:

COC(=O)c1ccc2nc(C(C)=O)[n-]c2c1: N | 14.369
[CH2-]C(=O)c1nc2ccc(C(=O)OC)cc2[nH]1: C | 15.082

COC(=O)c1ccc2nc(C(N)=O)[nH]c2c1:

COC(=O)c1ccc2nc(C(N)=O)[n-]c2c1: N | 14.383
COC(=O)c1ccc2nc(C([NH-])=O)[nH]c2c1: N | 15.092

COC(=O)c1ccc2nc(C)[nH]c2c1:

COC(=O)c1ccc2nc(C)[n-]c2c1: N | 14.539

COC(=O)c1ccc2nc(Cl)[nH]c2c1:

COC(=O)c1ccc2nc(Cl)[n-]c2c1: N | 14.114

COC(=O)c1ccc2nc(N)[nH]c2c1:

COC(=O)c1ccc2nc(N)[n-]c2c1: N | 14.453
COC(=O)c1ccc2nc([NH-])[nH]c2c1: N | 14.816